## Computed acidities of [N-]=[N+]=CC(=O)CCN (isolated molecules, 298.15 K, machine-learned potential, ±0.5 kcal/mol)

| ion formed | atom | deprotonation enthalpy (kcal/mol) |
| --- | --- | --- |
| [N-]=[N+]=CC(=O)[CH-]CN | C | 359.3 |
| [N-]=[N+]=CC(=O)CC[NH-] | N | 388.4 |